# Conformers, calculated (gas phase, atoms numbered as in the SMILES, hydrogens last, machine-learned potential, ±0.1 kcal/mol)

## C=CC/C=C\C=C\COC

conformer  shape                                                                                         relative energy (kcal/mol)
1          C1-C2-C3-C4 114°; C2-C3-C4-C5 113°; C4-C5-C6-C7 179°; C6-C7-C8-O9 -1°; C7-C8-O9-C10 -179°     0.00
2          C1-C2-C3-C4 116°; C2-C3-C4-C5 115°; C4-C5-C6-C7 179°; C6-C7-C8-O9 -122°; C7-C8-O9-C10 69°     0.02
3          C1-C2-C3-C4 116°; C2-C3-C4-C5 110°; C4-C5-C6-C7 180°; C6-C7-C8-O9 122°; C7-C8-O9-C10 -71°     0.03
4          C1-C2-C3-C4 -116°; C2-C3-C4-C5 -112°; C4-C5-C6-C7 -179°; C6-C7-C8-O9 126°; C7-C8-O9-C10 178°  0.37
5          C1-C2-C3-C4 115°; C2-C3-C4-C5 114°; C4-C5-C6-C7 -180°; C6-C7-C8-O9 125°; C7-C8-O9-C10 177°    0.38

## C=CC/C=C/C=C/Cl

conformer  shape                                                  relative energy (kcal/mol)
1          C1-C2-C3-C4 117°; C2-C3-C4-C5 117°; C4-C5-C6-C7 -180°  0.00
2          C1-C2-C3-C4 117°; C2-C3-C4-C5 -10°; C4-C5-C6-C7 -180°  0.13
3          C1-C2-C3-C4 10°; C2-C3-C4-C5 -116°; C4-C5-C6-C7 -180°  0.13
4          C1-C2-C3-C4 -120°; C2-C3-C4-C5 117°; C4-C5-C6-C7 179°  0.50
5          C1-C2-C3-C4 117°; C2-C3-C4-C5 118°; C4-C5-C6-C7 37°    2.86

## C=CC/C=C\C=C/Cl

conformer  shape                                                   relative energy (kcal/mol)
1          C1-C2-C3-C4 -10°; C2-C3-C4-C5 108°; C4-C5-C6-C7 178°    0.00
2          C1-C2-C3-C4 115°; C2-C3-C4-C5 112°; C4-C5-C6-C7 179°    0.02
3          C1-C2-C3-C4 121°; C2-C3-C4-C5 -109°; C4-C5-C6-C7 -179°  0.46
4          C1-C2-C3-C4 -125°; C2-C3-C4-C5 90°; C4-C5-C6-C7 178°    0.55

## C=CC/C=C\C=C\Cl

conformer  shape                                                  relative energy (kcal/mol)
1          C1-C2-C3-C4 114°; C2-C3-C4-C5 113°; C4-C5-C6-C7 179°   0.00
2          C1-C2-C3-C4 11°; C2-C3-C4-C5 -109°; C4-C5-C6-C7 -179°  0.00
3          C1-C2-C3-C4 -122°; C2-C3-C4-C5 110°; C4-C5-C6-C7 180°  0.41
4          C1-C2-C3-C4 -9°; C2-C3-C4-C5 100°; C4-C5-C6-C7 -40°    1.84
5          C1-C2-C3-C4 -118°; C2-C3-C4-C5 -107°; C4-C5-C6-C7 43°  2.86

## C=CC/C=C/C=C/O

conformer  shape                                                                    relative energy (kcal/mol)
1          C1-C2-C3-C4 -116°; C2-C3-C4-C5 -117°; C4-C5-C6-C7 180°; C6-C7-O8-H18 0°  0.00
2          C1-C2-C3-C4 10°; C2-C3-C4-C5 -116°; C4-C5-C6-C7 -180°; C6-C7-O8-H18 0°   0.15
3          C1-C2-C3-C4 -117°; C2-C3-C4-C5 11°; C4-C5-C6-C7 180°; C6-C7-O8-H18 0°    0.29
4          C1-C2-C3-C4 120°; C2-C3-C4-C5 -118°; C4-C5-C6-C7 -180°; C6-C7-O8-H18 0°  0.58
5          C1-C2-C3-C4 116°; C2-C3-C4-C5 117°; C4-C5-C6-C7 180°; C6-C7-O8-H18 179°  1.07

## C=CC/C=C/C=C\OC

conformer  shape                                                                     relative energy (kcal/mol)
1          C1-C2-C3-C4 117°; C2-C3-C4-C5 120°; C4-C5-C6-C7 -180°; C6-C7-O8-C9 169°   0.00
2          C1-C2-C3-C4 117°; C2-C3-C4-C5 115°; C4-C5-C6-C7 -180°; C6-C7-O8-C9 -169°  0.00
3          C1-C2-C3-C4 -10°; C2-C3-C4-C5 114°; C4-C5-C6-C7 180°; C6-C7-O8-C9 -169°   0.17
4          C1-C2-C3-C4 10°; C2-C3-C4-C5 -118°; C4-C5-C6-C7 -180°; C6-C7-O8-C9 -170°  0.18
5          C1-C2-C3-C4 119°; C2-C3-C4-C5 -12°; C4-C5-C6-C7 179°; C6-C7-O8-C9 173°    0.37